# Conformers of C=C/C(C)=C/[C@H]1CO1, calculated (gas phase, atoms numbered as in the SMILES, hydrogens last, machine-learned potential, ±0.1 kcal/mol)

{"conformer": "1", "shape": "C1-C2-C3-C4 -1°; C3-C5-C6-C7 152°", "delta_e_kcal_per_mol": 0.00}
{"conformer": "2", "shape": "C1-C2-C3-C4 -1°; C3-C5-C6-C7 -130°", "delta_e_kcal_per_mol": 2.09}
{"conformer": "3", "shape": "C1-C2-C3-C4 -142°; C3-C5-C6-C7 154°", "delta_e_kcal_per_mol": 3.01}
{"conformer": "4", "shape": "C1-C2-C3-C4 -141°; C3-C5-C6-C7 -128°", "delta_e_kcal_per_mol": 5.11}